Distorted molecules, calculated forces (eV/Å, ±0.009) and positions (Å). Atoms in the order of the SMILES, hydrogens last

C=CC/C=N/Cc1ccc(OC)cc1:

Energy above the relaxed shape: 0.52 eV

29
forces, positions
C 0.11 1.25 0.61 2.03 0.63 4.87
C -0.32 -2.85 1.22 2.03 0.23 3.60
C 0.02 0.88 -0.80 1.81 -1.24 3.21
C -0.68 0.40 0.76 0.55 -1.37 2.39
N 0.70 -0.12 -0.33 0.52 -1.74 1.19
C 0.17 -1.17 1.14 -0.75 -1.77 0.50
C -1.40 2.33 -1.88 -0.69 -0.92 -0.68
C -0.34 0.89 -0.58 0.32 -1.02 -1.66
C -3.83 0.26 3.26 0.40 -0.20 -2.80
C 1.45 -0.11 -0.76 -0.65 0.75 -2.97
O -0.03 -0.58 0.20 -0.52 1.53 -4.09
C -0.38 0.06 1.05 -1.53 2.48 -4.35
C 0.62 -1.42 0.83 -1.66 0.90 -2.04
C 2.31 -0.24 -1.63 -1.70 0.05 -0.90
H -0.18 -0.91 -0.17 2.21 1.70 5.11
H 0.07 0.07 -0.38 1.86 -0.03 5.72
H 0.35 1.55 -1.56 2.20 0.87 2.81
H 0.10 -0.36 0.49 1.68 -1.82 4.11
H -0.27 0.27 0.40 2.64 -1.65 2.60
H 0.37 -0.08 -0.06 -0.39 -1.07 2.91
H -0.36 0.05 0.20 -0.84 -2.81 0.16
H 0.28 -0.15 -0.42 -1.59 -1.50 1.17
H 0.92 -0.80 0.13 1.06 -1.75 -1.50
H 2.09 -0.27 -1.90 1.12 -0.29 -3.51
H 0.51 0.29 0.09 -2.52 2.00 -4.45
H -0.29 -0.28 -0.57 -1.53 3.22 -3.52
H 0.05 0.22 -0.41 -1.25 2.96 -5.26
H -0.91 0.78 -0.06 -2.40 1.63 -2.19
H -1.13 0.04 1.12 -2.47 0.22 -0.21

COC(=O)CC=C=CCC#N:

Energy above the relaxed shape: 0.36 eV

20
forces, positions
C 0.41 1.71 0.72 -3.86 -0.11 1.35
O -0.87 -0.13 0.28 -2.62 0.65 1.10
C 0.18 -0.46 0.75 -1.98 0.30 -0.02
O -0.13 -0.16 -0.54 -2.34 -0.60 -0.73
C -1.29 1.90 -2.68 -0.74 1.11 -0.17
C -1.02 0.03 0.01 0.14 0.61 -1.29
C 1.72 -0.43 0.22 1.41 0.41 -1.13
C -0.73 0.78 -0.27 2.69 0.16 -0.91
C -0.80 1.63 2.32 3.18 -1.19 -0.46
C -0.54 -0.08 0.01 3.97 -1.07 0.80
N -0.08 -0.04 -0.36 4.55 -0.94 1.80
H 0.08 -0.72 0.22 -3.60 -1.13 1.50
H 0.36 -0.67 -1.09 -4.27 0.38 2.28
H -0.16 0.06 0.02 -4.51 -0.02 0.50
H 0.71 -1.56 0.71 -1.13 2.17 -0.49
H 0.70 0.16 1.41 -0.22 1.22 0.73
H 0.18 0.04 0.18 -0.35 0.41 -2.24
H -0.27 -0.37 0.08 3.43 0.95 -1.07
H -0.27 -0.37 0.24 2.34 -1.85 -0.32
H 1.82 -1.32 -2.22 3.81 -1.57 -1.15